Heats of reaction (calculated, gas phase, 298.15 K, from a machine-learned potential, ±0.6 kcal/mol)

| reaction | heat of reaction (kcal/mol) |
| --- | --- |
| C=CC1OCCCC1N + [H][H] -> CCC1OCCCC1N | -30.8 |
| C=CC1OCCCC1N + ClCl -> C=CC1OCCC(Cl)C1N + Cl | -32.4 |
| C=CC1OCCCC1N + Br -> CC(Br)C1OCCCC1N | -19.0 |
| C=CC1OCCCC1N + ClCl -> C=CC1OCC(Cl)CC1N + Cl | -31.2 |
| CN(C)C1COC(C(=O)O)C1 + CN -> CNC(=O)C1CC(N(C)C)CO1 + O | -9.6 |
| CN(C)C1COC(C(=O)O)C1 + CO -> COC(=O)C1CC(N(C)C)CO1 + O | -3.6 |
| CN(C)C1COC(C(=O)O)C1 + C -> CC1CC(N(C)C)CO1 + O=CO | 7.2 |
| CN(C)C1COC(C(=O)O)C1 + ClCl -> CN(C)C1COC(C(=O)O)C1Cl + Cl | -27.5 |
| O=CC(F)C=CS + C#N -> N#CC(O)C(F)C=CS | -15.6 |
| O=CC(F)C=CS + NO -> ON=CC(F)C=CS + O | -13.4 |
| O=CC(F)C=CS + ClCl -> O=CC(F)(Cl)C=CS + Cl | -28.9 |
| O=CC(F)C=CS + [H][H] -> O=CC(F)CCS | -29.8 |
| Cc1cocc1O + O[N+](=O)[O-] -> Cc1c(O)coc1[N+](=O)[O-] + O | -26.7 |
| Cc1cocc1O + O[N+](=O)[O-] -> Cc1coc([N+](=O)[O-])c1O + O | -33.4 |
| Cc1cocc1O + ClCl -> Cc1coc(Cl)c1O + Cl | -27.8 |